Geometry (calculated, gas phase, Å, at the energy minimum):

**C[C@@H]1[C@@H](C[C@@H](O)C(C)(C)C)c2ccccc2[C@@]1(Cl)C(F)F, C17H23ClF2O**

Rotational constants (GHz): 0.480, 0.171, 0.149

44
C[C@@H]1[C@@H](C[C@@H](O)C(C)(C)C)c2ccccc2[C@@]1(Cl)C(F)F C17H23ClF2O
H -2.7464 2.2385 0.5595
H -0.2964 3.6833 2.9964
H -0.4903 -0.3784 -2.3955
F -0.3950 -2.3070 -3.7981
C -0.1081 1.4430 1.3021
C 1.1355 -2.2592 -1.2971
C 1.3463 -1.3953 -2.5103
C 0.4843 -2.0461 1.0117
H -1.6848 3.6226 0.8497
C 0.6397 -3.4224 1.1551
H 1.2081 2.8375 1.6913
C 0.9243 -1.9874 -3.8452
H 0.1612 -1.4508 1.8548
H -1.5571 3.0061 4.0153
H 1.5894 0.4930 -0.3904
H -0.8117 1.5687 -0.6846
Cl 3.1109 -1.0325 -2.6812
O 0.7564 2.5101 0.9117
H 1.9507 1.4406 -2.6829
H 0.8493 1.0128 -3.9945
C -0.4997 0.7723 -0.0060
C -1.2938 1.9378 2.1533
H -2.8738 1.0727 3.3434
C 0.9305 1.1427 -2.9150
C 0.6489 -0.0128 -0.6347
H 1.6233 -4.2387 -1.9931
C 1.3068 -3.6311 -1.1590
F 1.5946 -3.1313 -4.1199
H 0.4388 -3.8865 2.1108
C -2.0505 0.7340 2.7139
H -2.9957 3.2543 1.9764
H -0.0061 2.1781 3.8912
C -0.7495 2.7495 3.3296
H 1.0833 -1.2935 -4.6692
H -2.4726 0.1106 1.9267
C -2.2347 2.8141 1.3308
H 0.2667 1.9582 -2.6309
H -1.3542 0.1092 0.1337
H 0.4613 0.7360 1.9201
C 1.0511 -4.2078 0.0810
C 0.5492 -0.1195 -2.1659
C 0.7396 -1.4621 -0.2231
H -1.3972 0.1110 3.3283
H 1.1675 -5.2746 0.2096

**C[C@@H]1[C@@H](C[C@@H](O)C(C)(C)C)c2ccccc2[C@]1(Cl)C(F)F, C17H23ClF2O**

Rotational constants (GHz): 0.456, 0.191, 0.165

44
C[C@@H]1[C@@H](C[C@@H](O)C(C)(C)C)c2ccccc2[C@]1(Cl)C(F)F C17H23ClF2O
H 0.4657 -1.1028 5.3162
H 1.1006 4.1938 -2.2124
H -1.2636 1.4273 -3.2391
C -0.2382 -1.8658 3.4403
F -0.2655 -4.6088 2.0517
C 0.8332 0.3798 -0.8306
H 0.1233 -3.1167 -1.7316
H 0.9489 0.1074 -1.8806
C -0.2124 -3.9543 0.8710
H -1.4421 -0.9735 -0.2196
Cl -2.5525 -2.8273 1.3290
O -0.3466 1.9632 0.5964
C 1.5236 -0.0052 2.2797
H -1.6443 -2.9801 -1.6833
C 0.7375 -0.8238 1.4751
H 2.0127 0.5224 4.2986
H -1.3701 4.3222 -2.1644
H -2.3282 2.9930 -1.5044
H -0.4296 2.8618 -3.8320
C -0.3567 2.0267 -3.1349
H -0.7184 -4.5565 0.1187
F 1.1013 -3.8533 0.5344
C -1.3716 3.5142 -1.4318
C -0.1272 -1.7449 2.0625
H -1.2579 0.8941 -0.9145
H -0.6788 -1.7094 -2.4202
C 1.1082 3.3142 -1.5676
H 1.2532 3.6445 -0.5400
H 2.1950 0.7215 1.8428
C 1.4156 -0.1167 3.6636
H 1.7642 0.8666 -0.5323
H 0.4940 1.4192 -3.4418
H -0.3142 1.2573 1.2469
H -0.9208 -2.5814 3.8760
C 0.6911 -0.9232 -0.0336
H -1.2955 3.9442 -0.4364
H 1.9601 2.6995 -1.8595
C 0.5407 -1.0364 4.2403
H 1.5213 -1.5669 -0.3411
C -0.6244 -1.6945 -0.2722
C -0.2109 2.5577 -1.7092
C -0.8100 -2.5555 0.9966
C -0.3014 1.3920 -0.7070
C -0.7092 -2.4258 -1.5998

**C[C@@H]1[C@@H](C[C@H](O)C(C)(C)C)c2ccccc2[C@@]1(Cl)C(F)F, C17H23ClF2O**

Rotational constants (GHz): 0.445, 0.197, 0.172

44
C[C@@H]1[C@@H](C[C@H](O)C(C)(C)C)c2ccccc2[C@@]1(Cl)C(F)F C17H23ClF2O
H -0.9345 -2.7695 1.1622
C 1.0027 -0.9525 0.5631
Cl -0.8300 3.5744 -2.3871
H 2.1273 3.3524 -0.9362
H 2.4126 -2.0333 2.7445
H 0.1127 0.6089 -2.4210
H 1.8790 -0.6569 -1.3507
C -0.5735 3.8973 0.2360
C -0.0684 -3.2193 0.6731
H -0.2743 -3.2809 -0.3950
H 0.2871 4.5394 0.0548
O 2.1056 -0.1399 0.9773
H 0.3984 -1.5842 -1.4078
H -5.0281 1.1438 0.1540
C 0.0744 0.5224 -1.3281
C 0.5717 1.8513 -0.7331
H 1.4967 -3.5278 2.8073
H 0.7483 1.6781 0.3298
H 3.2905 -2.4464 0.3884
C -3.1210 2.0492 -0.2149
H 1.7396 2.5042 -2.4329
C -0.6678 2.7664 -0.7745
C -1.8068 1.8001 -0.5912
F -0.4675 3.3759 1.4862
C -4.0041 0.9759 -0.1480
H 0.0898 -0.6009 1.0630
C 1.4593 -2.4899 2.4765
C 2.3912 -3.0410 0.2317
H 0.0359 -4.2393 1.0442
C 1.8456 2.3862 -1.3557
C 1.2044 -2.4268 0.9692
H -1.9481 -1.5540 -1.1108
H 2.2055 -3.1065 -0.8405
C -2.2661 -0.5509 -0.8602
H 0.6611 -1.9919 3.0316
H 2.6598 1.6921 -1.1537
C -3.5813 -0.3123 -0.4696
H -3.4518 3.0487 0.0232
H 2.5788 -4.0508 0.5990
H 2.1200 -0.1188 1.9361
C -1.3769 0.5141 -0.9156
H -4.2821 -1.1340 -0.4163
C 0.8711 -0.7219 -0.9367
F -1.6867 4.6688 0.2284